Calculated positions (Å), relaxed molecules. Atoms in the order of the SMILES, hydrogens last

## CO/C=C\P(C)C

atom x y z
C1 -1.324 -0.896 -2.806
O2 -0.715 -0.329 -1.658
C3 -0.945 -1.018 -0.511
C4 -0.624 -0.510 0.681
P5 0.041 1.160 0.910
C6 0.535 1.014 2.674
C7 1.694 0.970 0.126
H8 -0.969 -1.915 -2.970
H9 -2.410 -0.901 -2.709
H10 -1.040 -0.276 -3.650
H11 -1.381 -2.004 -0.635
H12 -0.821 -1.130 1.547
H13 -0.356 0.962 3.300
H14 1.092 1.906 2.961
H15 1.154 0.135 2.859
H16 2.282 1.870 0.308
H17 2.227 0.104 0.518
H18 1.561 0.854 -0.948

Angles: C1–O2–C3 114°, O2–C3–C4 121°, C3–C4–P5 123°, C4–P5–C6 98°, C4–P5–C7 100°, C6–P5–C7 99°

## CP(C)/C=C/[C@@H]1C[C@H]1c1ccco1

atom x y z
C1 2.010 -2.084 3.021
P2 2.430 -2.217 1.235
C3 2.027 -3.996 0.998
C4 0.930 -1.486 0.533
C5 0.979 -0.493 -0.362
C6 -0.196 0.149 -0.967
C7 -0.111 0.664 -2.382
C8 -0.143 1.644 -1.254
C9 -1.349 2.446 -1.038
C10 -2.411 2.774 -1.820
C11 -3.288 3.560 -1.004
C12 -2.689 3.651 0.207
O13 -1.507 2.977 0.210
H14 2.079 -1.044 3.334
H15 2.725 -2.665 3.604
H16 1.004 -2.453 3.228
H17 2.082 -4.245 -0.061
H18 2.759 -4.605 1.529
H19 1.030 -4.238 1.370
H20 -0.040 -1.864 0.852
H21 1.949 -0.116 -0.677
H22 -1.160 -0.225 -0.651
H23 0.825 0.533 -2.904
H24 -0.995 0.573 -2.994
H25 0.790 2.128 -0.998
H26 -2.544 2.502 -2.851
H27 -4.229 3.999 -1.284
H28 -2.957 4.135 1.127

Angles: C1–P2–C3 98°, C1–P2–C4 99°, C3–P2–C4 99°, P2–C4–C5 122°, C4–C5–C6 125°, C5–C6–C7 119°, C5–C6–C8 119°, C7–C6–C8 59°, C6–C7–C8 61°, C6–C8–C7 60°, C6–C8–C9 119°, C7–C8–C9 119°, C8–C9–C10 134°, C8–C9–O13 116°, C10–C9–O13 110°, C9–C10–C11 106°, C10–C11–C12 106°, C11–C12–O13 111°, C9–O13–C12 107°

## Cc1ccc(-c2cc(F)no2)cc1

atom x y z
C1 0.403 -2.403 2.814
C2 0.202 -1.428 1.690
C3 1.040 -1.438 0.574
C4 0.869 -0.527 -0.456
C5 -0.151 0.424 -0.394
C6 -0.329 1.379 -1.480
C7 0.330 1.592 -2.652
C8 -0.378 2.680 -3.201
F9 -0.120 3.267 -4.350
N10 -1.366 3.106 -2.469
O11 -1.336 2.268 -1.357
C12 -0.995 0.443 0.717
C13 -0.815 -0.475 1.742
H14 -0.535 -2.612 3.323
H15 1.100 -2.003 3.552
H16 0.813 -3.343 2.448
H17 1.832 -2.173 0.510
H18 1.529 -0.556 -1.313
H19 1.175 1.075 -3.067
H20 -1.790 1.172 0.773
H21 -1.479 -0.453 2.597

Angles: C1–C2–C3 121°, C1–C2–C13 121°, C3–C2–C13 118°, C2–C3–C4 121°, C3–C4–C5 120°, C4–C5–C6 120°, C4–C5–C12 119°, C6–C5–C12 121°, C5–C6–C7 133°, C5–C6–O11 117°, C7–C6–O11 110°, C6–C7–C8 102°, C7–C8–F9 126°, C7–C8–N10 115°, F9–C8–N10 120°, C8–N10–O11 104°, C6–O11–N10 110°, C5–C12–C13 120°, C2–C13–C12 121°

## COCCN(C)/C=C/c1ccc([N+](=O)[O-])cc1

atom x y z
C1 -2.229 -3.175 2.616
O2 -0.854 -2.971 2.387
C3 -0.513 -3.197 1.040
C4 0.955 -2.876 0.851
N5 1.294 -1.484 1.074
C6 1.460 -1.025 2.435
C7 0.928 -0.583 0.119
C8 0.749 0.747 0.294
C9 0.434 1.673 -0.782
C10 0.568 1.352 -2.143
C11 0.222 2.254 -3.133
C12 -0.250 3.507 -2.766
N13 -0.612 4.463 -3.809
O14 -0.499 4.108 -4.974
O15 -1.011 5.566 -3.458
C16 -0.373 3.876 -1.436
C17 -0.031 2.958 -0.458
H18 -2.833 -2.487 2.016
H19 -2.415 -2.990 3.670
H20 -2.521 -4.201 2.373
H21 -1.121 -2.559 0.385
H22 -0.702 -4.242 0.766
H23 1.548 -3.486 1.532
H24 1.240 -3.141 -0.169
H25 0.521 -0.674 2.871
H26 1.832 -1.844 3.042
H27 2.186 -0.211 2.452
H28 0.792 -1.022 -0.863
H29 0.804 1.168 1.289
H30 0.969 0.392 -2.436
H31 0.324 2.010 -4.179
H32 -0.733 4.862 -1.186
H33 -0.130 3.231 0.584

Angles: C1–O2–C3 112°, O2–C3–C4 109°, C3–C4–N5 114°, C4–N5–C6 118°, C4–N5–C7 118°, C6–N5–C7 119°, N5–C7–C8 126°, C7–C8–C9 124°, C8–C9–C10 123°, C8–C9–C17 119°, C10–C9–C17 118°, C9–C10–C11 121°, C10–C11–C12 119°, C11–C12–N13 119°, C11–C12–C16 122°, N13–C12–C16 119°, C12–N13–O14 118°, C12–N13–O15 118°, O14–N13–O15 124°, C12–C16–C17 119°, C9–C17–C16 122°

## C=C[C@@H](OC/C=C\C1CC1)SC

atom x y z
C1 -1.786 2.237 -0.557
C2 -0.622 2.858 -0.379
C3 0.564 2.254 0.299
O4 0.234 0.981 0.773
C5 1.165 0.473 1.711
C6 0.890 -0.953 2.060
C7 0.182 -1.877 1.402
C8 -0.562 -1.764 0.135
C9 -0.515 -2.946 -0.808
C10 -1.772 -2.648 -0.053
S11 2.007 2.240 -0.831
C12 1.373 1.109 -2.081
H13 -2.599 2.734 -1.067
H14 -1.949 1.235 -0.188
H15 -0.466 3.863 -0.749
H16 0.897 2.904 1.118
H17 2.179 0.565 1.304
H18 1.124 1.084 2.621
H19 1.381 -1.267 2.974
H20 0.151 -2.867 1.850
H21 -0.603 -0.789 -0.317
H22 0.069 -3.800 -0.499
H23 -0.492 -2.736 -1.866
H24 -2.033 -3.303 0.765
H25 -2.610 -2.239 -0.596
H26 2.142 1.028 -2.844
H27 0.458 1.495 -2.526
H28 1.191 0.128 -1.648

Angles: C1–C2–C3 124°, C2–C3–O4 110°, C2–C3–S11 110°, O4–C3–S11 113°, C3–O4–C5 113°, O4–C5–C6 112°, C5–C6–C7 130°, C6–C7–C8 130°, C7–C8–C9 117°, C7–C8–C10 118°, C9–C8–C10 59°, C8–C9–C10 60°, C8–C10–C9 60°, C3–S11–C12 99°

## O=[N+]([O-])/C=C/C=C/c1ccc(C(F)(F)F)cc1

atom x y z
O1 -0.706 5.474 2.363
N2 -1.149 4.628 3.127
O3 -1.656 4.860 4.217
C4 -1.084 3.232 2.746
C5 -0.541 2.868 1.580
C6 -0.452 1.493 1.156
C7 0.109 1.151 -0.019
C8 0.255 -0.203 -0.551
C9 -0.280 -1.332 0.081
C10 -0.109 -2.595 -0.462
C11 0.602 -2.749 -1.648
C12 0.764 -4.103 -2.271
F13 -0.066 -4.267 -3.312
F14 0.509 -5.089 -1.408
F15 2.005 -4.287 -2.736
C16 1.139 -1.641 -2.293
C17 0.962 -0.379 -1.745
H18 -1.509 2.580 3.491
H19 -0.152 3.645 0.934
H20 -0.852 0.738 1.821
H21 0.505 1.945 -0.644
H22 -0.837 -1.229 1.001
H23 -0.525 -3.459 0.033
H24 1.691 -1.765 -3.213
H25 1.379 0.485 -2.246

Angles: O1–N2–O3 125°, O1–N2–C4 119°, O3–N2–C4 116°, N2–C4–C5 121°, C4–C5–C6 123°, C5–C6–C7 122°, C6–C7–C8 126°, C7–C8–C9 123°, C7–C8–C17 119°, C9–C8–C17 118°, C8–C9–C10 121°, C9–C10–C11 120°, C10–C11–C12 121°, C10–C11–C16 120°, C12–C11–C16 119°, C11–C12–F13 111°, C11–C12–F14 112°, C11–C12–F15 112°, F13–C12–F14 107°, F13–C12–F15 107°, F14–C12–F15 107°, C11–C16–C17 120°, C8–C17–C16 121°

## O=C(c1ccc([N+](=O)[O-])cc1)C1CC1

atom x y z
O1 -0.915 2.259 0.468
C2 -0.055 1.457 0.155
C3 -0.403 0.003 0.042
C4 0.561 -1.004 0.076
C5 0.186 -2.339 0.004
C6 -1.160 -2.639 -0.116
N7 -1.565 -4.050 -0.203
O8 -0.683 -4.894 -0.163
O9 -2.758 -4.289 -0.309
C10 -2.144 -1.660 -0.156
C11 -1.754 -0.334 -0.067
C12 1.336 1.893 -0.114
C13 1.897 2.949 0.823
C14 1.511 3.329 -0.557
H15 1.607 -0.759 0.180
H16 0.910 -3.137 0.039
H17 -3.179 -1.944 -0.249
H18 -2.485 0.461 -0.077
H19 2.026 1.168 -0.513
H20 1.237 3.253 1.622
H21 2.944 2.872 1.068
H22 0.594 3.886 -0.677
H23 2.290 3.517 -1.279

Angles: O1–C2–C3 120°, O1–C2–C12 121°, C3–C2–C12 119°, C2–C3–C4 123°, C2–C3–C11 118°, C4–C3–C11 120°, C3–C4–C5 120°, C4–C5–C6 118°, C5–C6–N7 119°, C5–C6–C10 123°, N7–C6–C10 119°, C6–N7–O8 118°, C6–N7–O9 118°, O8–N7–O9 125°, C6–C10–C11 118°, C3–C11–C10 121°, C2–C12–C13 116°, C2–C12–C14 116°, C13–C12–C14 59°, C12–C13–C14 61°, C12–C14–C13 61°

## FC#CC[C@@H]1CO1

atom x y z
F1 -1.371 2.596 -2.549
C2 -0.885 1.999 -1.524
C3 -0.438 1.456 -0.554
C4 0.124 0.755 0.602
C5 0.728 -0.566 0.205
C6 -0.039 -1.803 0.307
O7 0.965 -1.473 1.277
H8 -0.651 0.576 1.348
H9 0.888 1.374 1.072
H10 1.529 -0.516 -0.525
H11 0.205 -2.642 -0.332
H12 -1.056 -1.759 0.673

Angles: F1–C2–C3 179°, C2–C3–C4 178°, C3–C4–C5 111°, C4–C5–C6 121°, C4–C5–O7 115°, C6–C5–O7 60°, C5–C6–O7 59°, C5–O7–C6 61°